Reaction enthalpies from bond strengths, computed (isolated molecules, 298.15 K, bond dissociation enthalpies in kcal/mol, from a machine-learned potential, ±0.5 kcal/mol):

O=C(Br)CC(F)(F)F + [H][H] -> CC(=O)Br + FC(F)F; broken C-C in O=C(Br)CC(F)(F)F 91.0, H-H in [H][H] 104.1; formed C-H in CC(=O)Br 97.9, C-H in FC(F)F 106.6; ΔH 195.1 - 204.5 = -9.4 kcal/mol

O=C(Br)CCCO + ClCl -> Cl + O=C(Br)CCC(O)Cl; broken H-C in O=C(Br)CCCO 94.5, Cl-Cl in ClCl 57.8; formed H-Cl in Cl 103.0, C-Cl in O=C(Br)CCC(O)Cl 83.2; ΔH 152.3 - 186.2 = -33.9 kcal/mol